# Bond dissociation enthalpy by substituent, calculated (gas phase, 298.15 K, ±0.02 eV)

substituent  molecule          product                    bond dissociation enthalpy (eV)
formyl       O=CCCCCCCO        O=C[CH]CCCCCO + [H]        3.919
methylthio   CSCCCCCCO         CS[CH]CCCCCO + [H]         4.061
ethynyl      C#CCCCCCCO        C#C[CH]CCCCCO + [H]        3.860
carbamoyl    NC(=O)CCCCCCO     NC(=O)[CH]CCCCCO + [H]     4.000
benzyl       OCCCCCCCc1ccccc1  OCCCCC[CH]Cc1ccccc1 + [H]  4.263

substituent      molecule         product                   bond dissociation enthalpy (eV)
fluoro           NCC(Br)CF        NCC(Br)[CH]F + [H]        4.218
H                CC(Br)CN         [CH2]C(Br)CN + [H]        4.327
2-oxopropyl      CC(=O)CCC(Br)CN  CC(=O)C[CH]C(Br)CN + [H]  4.219
methoxycarbonyl  COC(=O)CC(Br)CN  COC(=O)[CH]C(Br)CN + [H]  4.084
isopropyl        CC(C)CC(Br)CN    CC(C)[CH]C(Br)CN + [H]    4.178

substituent        molecule             product                    bond dissociation enthalpy (eV)
tert-butyl         C=CC(OC=N)C(C)(C)C   C=C[CH]C(C)(C)C + N=C[O]   2.938
dimethylphosphino  C=CC(OC=N)P(C)C      C=C[CH]P(C)C + N=C[O]      2.794
phenoxy            C=CC(OC=N)Oc1ccccc1  C=C[CH]Oc1ccccc1 + N=C[O]  2.958
trifluoromethyl    C=CC(OC=N)C(F)(F)F   C=C[CH]C(F)(F)F + N=C[O]   2.823
H                  C=CCOC=N             [CH2]C=C + N=C[O]          2.881